**Bonds broken and formed (computed, gas phase, 298.15 K, bond dissociation enthalpies in kJ/mol, machine-learned potential, ±2 kJ/mol)**

O=CCC(=O)CBr + hydrogen peroxide, OO -> water, O + O=CCC(=O)C(O)Br; broken H-C in O=CCC(=O)CBr 385, O-O in hydrogen peroxide, OO 210; formed H-O in water, O 496, C-O in O=CCC(=O)C(O)Br 382; ΔH 595 - 878 = -283 kJ/mol